## Reaction enthalpies from bond strengths (calculated, gas phase, 298.15 K, bond dissociation enthalpies in kcal/mol, ±0.5 kcal/mol)

CCOc1nncs1 + OO → CCOc1nnc(O)s1 + O; broken C-H in CCOc1nncs1 112.9, O-O in OO 50.1; formed C-O in CCOc1nnc(O)s1 113.3, H-O in O 118.6; ΔH 163.0 - 231.9 = -68.9 kcal/mol

CCc1c[nH]c(C)c1 + ClCl → Cc1cc(CCCl)c[nH]1 + Cl; broken C-H in CCc1c[nH]c(C)c1 101.4, Cl-Cl in ClCl 57.8; formed C-Cl in Cc1cc(CCCl)c[nH]1 85.9, H-Cl in Cl 103.0; ΔH 159.2 - 188.9 = -29.7 kcal/mol